## Calculated interaction energies (gas phase, molecules kept rigid in the shapes that they have in contact, zero with the same shapes far apart, from a machine-learned potential, ±0.4 kJ/mol)

### F and Fc1ccccc1, H···F

distance (Å),interaction energy (kJ/mol)
1.42,-1
1.62,-17
1.82,-21
2.02,-19
2.22,-16
2.52,-12
2.82,-8
3.32,-5
3.82,-3
4.82,-1
5.82,-1
7.82,0

### C and CC#N, C···C

distance (Å),interaction energy (kJ/mol)
3.22,-1
3.42,-4
3.62,-5
3.82,-4
4.02,-4
4.32,-3
4.62,-2
5.12,-1
5.62,-1
6.62,0
7.62,0
9.62,0

### F and CC=O, H···O

distance (Å),interaction energy (kJ/mol)
1.29,-6
1.49,-36
1.69,-42
1.89,-39
2.09,-33
2.39,-24
2.69,-18
3.19,-10
3.69,-6
4.69,-3
5.69,-1
7.69,-1

### CBCl and ClC(Cl)Cl, B···Cl

distance (Å),interaction energy (kJ/mol)
2.77,-8
2.97,-15
3.17,-16
3.37,-15
3.57,-13
3.87,-10
4.17,-7
4.67,-4
5.17,-3
6.17,-1
7.17,-1
9.17,0

### CSCC(N)=O and Fc1ccccc1, O···C

distance (Å),interaction energy (kJ/mol)
2.80,-13
3.00,-23
3.20,-26
3.40,-24
3.60,-22
3.90,-17
4.20,-13
4.70,-9
5.20,-6
6.20,-3
7.20,-1
9.20,-1

### C=C[C@@H](O)CF and O=c1cccc[nH]1, H···O

distance (Å),interaction energy (kJ/mol)
1.36,-29
1.56,-62
1.76,-69
1.96,-65
2.16,-57
2.46,-44
2.76,-32
3.26,-19
3.76,-12
4.76,-5
5.76,-3
7.76,-1